Vibrations, computed (isolated molecules, harmonic)

O=C[C@H]1[C@H](O)N(CF)C[C@@H]1SCC(F)(F)F, C8H11F4NO2S

Frequencies (harmonic, cm-1): 20, 40, 44, 52, 78, 103, 122, 144, 170, 185, 210, 226, 239, 284, 344, 366, 372, 400, 431, 471, 497, 539, 540, 590, 641, 647, 708, 786, 814, 848, 861, 892, 920, 953, 961, 1016, 1052, 1071, 1093, 1119, 1128, 1141, 1170, 1187, 1215, 1227, 1265, 1273, 1282, 1304, 1309, 1319, 1339, 1351, 1377, 1392, 1408, 1417, 1419, 1446, 1466, 1521, 1525, 1770, 2966, 3024, 3038, 3041, 3087, 3089, 3100, 3114, 3153, 3154, 3798
Zero-point energy: 524 kJ/mol
Entropy at 298.15 K (vibrations below 60 cm^-1 counted as 60): 544.9 J/(mol K)
Rotational constants (GHz): 0.744, 0.272, 0.238

O=C[C@H]1[C@@H](SCC(F)(F)F)CN(CF)[C@@H]1O, C8H11F4NO2S

Frequencies (harmonic, cm-1): 24, 36, 50, 86, 96, 106, 116, 148, 163, 188, 201, 228, 264, 318, 348, 366, 383, 399, 422, 462, 498, 538, 540, 633, 645, 655, 712, 785, 822, 862, 890, 901, 916, 929, 968, 1008, 1027, 1052, 1068, 1084, 1117, 1132, 1172, 1211, 1229, 1231, 1261, 1271, 1280, 1303, 1304, 1313, 1331, 1345, 1359, 1387, 1400, 1412, 1421, 1443, 1460, 1518, 1525, 1771, 2963, 3032, 3042, 3079, 3083, 3086, 3123, 3141, 3142, 3152, 3807
Zero-point energy: 525 kJ/mol
Entropy at 298.15 K (vibrations below 60 cm^-1 counted as 60): 538.4 J/(mol K)
Rotational constants (GHz): 0.876, 0.250, 0.236

O=C[C@H]1[C@H]2[C@H](CC[C@H](C(=O)O)N2B(O)O)CCN1/C(=N/O)C(=O)O, C12H18BN3O8

Frequencies (harmonic, cm-1): 24, 26, 33, 47, 52, 76, 88, 98, 115, 123, 124, 149, 163, 167, 195, 205, 217, 241, 258, 288, 301, 314, 332, 345, 357, 384, 391, 406, 459, 476, 492, 508, 520, 533, 557, 562, 603, 607, 611, 662, 671, 673, 699, 724, 732, 761, 798, 814, 847, 858, 875, 905, 918, 946, 970, 985, 994, 1020, 1030, 1038, 1048, 1054, 1076, 1110, 1131, 1136, 1165, 1179, 1186, 1201, 1226, 1238, 1254, 1270, 1288, 1298, 1308, 1330, 1343, 1352, 1355, 1364, 1368, 1370, 1384, 1389, 1391, 1401, 1404, 1413, 1421, 1427, 1481, 1492, 1497, 1510, 1512, 1521, 1678, 1761, 1802, 1827, 2996, 3027, 3036, 3045, 3048, 3065, 3069, 3078, 3082, 3092, 3098, 3122, 3129, 3750, 3764, 3856, 3864, 3886
Zero-point energy: 869 kJ/mol
Entropy at 298.15 K (vibrations below 60 cm^-1 counted as 60): 671.8 J/(mol K)
Rotational constants (GHz): 0.451, 0.159, 0.138

O=C[C@H]1[C@H]2[C@@H](CC[C@H](C(=O)O)N2B(O)O)CCN1/C(=N/O)C(=O)O, C12H18BN3O8

Frequencies (harmonic, cm-1): 34, 44, 54, 59, 78, 88, 93, 108, 118, 144, 149, 172, 186, 198, 216, 232, 271, 295, 303, 324, 333, 343, 365, 382, 406, 414, 449, 463, 479, 494, 496, 507, 513, 542, 576, 598, 626, 627, 634, 646, 679, 690, 711, 724, 754, 770, 799, 815, 830, 879, 908, 921, 943, 976, 984, 997, 1009, 1034, 1052, 1054, 1082, 1088, 1110, 1124, 1134, 1145, 1167, 1184, 1197, 1199, 1211, 1216, 1226, 1263, 1270, 1289, 1317, 1324, 1330, 1338, 1349, 1370, 1372, 1376, 1390, 1398, 1407, 1411, 1418, 1423, 1440, 1454, 1480, 1491, 1492, 1504, 1510, 1523, 1586, 1761, 1763, 1825, 2963, 2976, 2983, 3007, 3029, 3034, 3039, 3045, 3061, 3085, 3090, 3123, 3131, 3504, 3752, 3768, 3775, 3882
Zero-point energy: 872 kJ/mol
Entropy at 298.15 K (vibrations below 60 cm^-1 counted as 60): 646.7 J/(mol K)
Rotational constants (GHz): 0.478, 0.144, 0.133

O=C[C@H]1[C@H]2[C@@H](CC[C@H](C(=O)O)N2B(O)O)CCN1/C(=N\O)C(=O)O, C12H18BN3O8

Frequencies (harmonic, cm-1): 28, 38, 42, 58, 61, 75, 82, 105, 111, 131, 147, 170, 194, 203, 211, 219, 245, 260, 281, 294, 318, 342, 364, 382, 396, 410, 424, 436, 448, 482, 492, 502, 521, 547, 561, 579, 618, 632, 640, 665, 676, 678, 694, 710, 726, 789, 792, 828, 866, 875, 882, 899, 925, 978, 981, 994, 999, 1005, 1027, 1044, 1046, 1068, 1092, 1119, 1136, 1153, 1156, 1175, 1186, 1195, 1205, 1226, 1235, 1261, 1276, 1289, 1302, 1313, 1328, 1339, 1353, 1367, 1372, 1380, 1393, 1401, 1403, 1404, 1409, 1417, 1428, 1437, 1446, 1483, 1500, 1506, 1511, 1517, 1684, 1790, 1798, 1805, 2920, 2966, 3007, 3025, 3045, 3046, 3058, 3079, 3082, 3090, 3114, 3116, 3119, 3758, 3762, 3766, 3834, 3884
Zero-point energy: 871 kJ/mol
Entropy at 298.15 K (vibrations below 60 cm^-1 counted as 60): 657.2 J/(mol K)
Rotational constants (GHz): 0.406, 0.176, 0.166